Acidities (calculated, gas phase, 298.15 K, ±2 kJ/mol)

NC1CCC(F)CC1:

ion formed: atom | deprotonation enthalpy (kJ/mol)
- [NH-]C1CCC(F)CC1: N | 1631

CC(C)c1cc(C(=O)O)nc(CO)n1:

- CC(C)c1cc(C(=O)[O-])nc(CO)n1: O | 1393
- CC(C)c1cc(C(=O)O)nc(C[O-])n1: O | 1518

COC(=O)c1coc(C(=O)O)n1:

- COC(=O)c1coc(C(=O)[O-])n1: O | 1384

COC(=O)CC(=N)OCCCO:

- COC(=O)[CH-]C(=N)OCCCO: C | 1425
- COC(=O)CC(=N)OCCC[O-]: O | 1553

OCc1ccc(S)[nH]1:

- OCc1ccc([S-])[nH]1: S | 1409
- OCc1ccc(S)[n-]1: N | 1438
- [O-]Cc1ccc(S)[nH]1: O | 1511